## Electron affinities of radicals (calculated, gas phase, 298.15 K, ±0.6 kcal/mol)

{"radical": "[CH2]C(=O)c1cccc(C(=O)NCC2CC2)c1", "anion": "[CH2-]C(=O)c1cccc(C(=O)NCC2CC2)c1", "electron_affinity_kcal_per_mol": 53.7}
{"radical": "CC(=O)c1cccc(C(=O)[N]CC2CC2)c1", "anion": "CC(=O)c1cccc(C(=O)[N-]CC2CC2)c1", "electron_affinity_kcal_per_mol": 74.4}